Bonds broken and formed (calculated, gas phase, 298.15 K, bond dissociation enthalpies in kJ/mol, ±2 kJ/mol):

CCc1cc(C(F)(F)F)ccn1 + ClCl → Cl + FC(F)(F)c1ccnc(CCCl)c1; broken H-C in CCc1cc(C(F)(F)F)ccn1 426.9, Cl-Cl in ClCl 242.0; formed H-Cl in Cl 431.1, C-Cl in FC(F)(F)c1ccnc(CCCl)c1 358.5; ΔH 668.9 - 789.6 = -120.7 kJ/mol

COC(=O)CC(C)OC(C)=O + S → COC(=O)CS + CCOC(C)=O; broken C-C in COC(=O)CC(C)OC(C)=O 356.9, S-H in S 380.5; formed C-S in COC(=O)CS 288.7, C-H in CCOC(C)=O 409.3; ΔH 737.4 - 698.0 = 39.4 kJ/mol

CS(=O)C1NC1c1ccncc1 + Br → Brc1ccncc1 + CS(=O)C1CN1; broken C-C in CS(=O)C1NC1c1ccncc1 463.0, Br-H in Br 364.7; formed C-Br in Brc1ccncc1 339.1, C-H in CS(=O)C1CN1 441.0; ΔH 827.7 - 780.1 = 47.6 kJ/mol